## Reaction thermochemistry (computed, isolated molecules, 298.15 K, from a machine-learned potential, ±4 kJ/mol)

{"reaction": "CC(=C=O)c1ccc(C(F)(F)F)cc1 + chlorine, ClCl → CC(=C=O)c1ccc(C(F)(F)F)c(Cl)c1 + hydrogen chloride, Cl", "type": "chlorination of the aromatic ring", "delta_h_kj_per_mol": -110}
{"reaction": "CC(=C=O)c1ccc(C(F)(F)F)cc1 + chlorine, ClCl → CC(=C=O)c1ccc(C(F)(F)F)cc1Cl + hydrogen chloride, Cl", "type": "chlorination of the aromatic ring", "delta_h_kj_per_mol": -104}
{"reaction": "CC(=C=O)c1ccc(C(F)(F)F)cc1 + nitric acid, O[N+](=O)[O-] → CC(=C=O)c1ccc(C(F)(F)F)c([N+](=O)[O-])c1 + water, O", "type": "nitration of the aromatic ring with nitric acid", "delta_h_kj_per_mol": -93}
{"reaction": "CC(=C=O)c1ccc(C(F)(F)F)cc1 + methane, C → CC(=C=O)c1ccc(C)cc1 + fluoroform, FC(F)F", "type": "exchange of groups with methane", "delta_h_kj_per_mol": 25}